A relaxed molecule, calculated positions (Å). Atoms in the order of the SMILES, hydrogens last

# OCCCSCOc1ccccc1

atom,x (Å),y (Å),z (Å)
O1,0.145,0.327,-2.281
C2,-0.808,-0.688,-1.989
C3,-0.138,-2.041,-2.119
C4,0.974,-2.252,-1.101
S5,0.295,-2.393,0.579
C6,1.470,-1.360,1.477
O7,1.588,-0.038,0.996
C8,0.535,0.818,1.131
C9,0.687,2.044,0.481
C10,-0.317,2.999,0.558
C11,-1.479,2.742,1.283
C12,-1.618,1.522,1.930
C13,-0.620,0.551,1.859
H14,0.044,1.028,-1.634
H15,-1.203,-0.563,-0.979
H16,-1.642,-0.622,-2.692
H17,0.291,-2.120,-3.120
H18,-0.893,-2.826,-2.028
H19,1.543,-3.151,-1.326
H20,1.642,-1.393,-1.112
H21,1.163,-1.384,2.524
H22,2.471,-1.771,1.388
H23,1.600,2.227,-0.069
H24,-0.190,3.945,0.052
H25,-2.262,3.483,1.341
H26,-2.514,1.310,2.495
H27,-0.763,-0.396,2.355

Angles: O1–C2–C3 109°, C2–C3–C4 113°, C3–C4–S5 111°, C4–S5–C6 100°, S5–C6–O7 115°, C6–O7–C8 119°, O7–C8–C9 115°, O7–C8–C13 125°, C9–C8–C13 120°, C8–C9–C10 120°, C9–C10–C11 120°, C10–C11–C12 119°, C11–C12–C13 121°, C8–C13–C12 119°